# Reaction enthalpies from bond strengths (calculated, isolated molecules, 298.15 K, bond dissociation enthalpies in kcal/mol, ±0.5 kcal/mol)

Nc1cccc(C(=O)NCO)c1 + [H][H] (hydrogen) -> O=CNCO + Nc1ccccc1 (aniline); broken C-C in Nc1cccc(C(=O)NCO)c1 103.2, H-H in [H][H] (hydrogen) 104.1; formed C-H in O=CNCO 95.2, C-H in Nc1ccccc1 (aniline) 112.4; ΔH 207.3 - 207.6 = -0.3 kcal/mol

O=Cc1ccoc1 + OO (hydrogen peroxide) -> O=C(O)c1ccoc1 + O (water); broken C-H in O=Cc1ccoc1 90.5, O-O in OO (hydrogen peroxide) 50.1; formed C-O in O=C(O)c1ccoc1 109.4, H-O in O (water) 118.6; ΔH 140.6 - 228.0 = -87.4 kcal/mol